## Computed reaction enthalpies from bond strengths (isolated molecules, 298.15 K, bond dissociation enthalpies in kcal/mol, from a machine-learned potential, ±0.6 kcal/mol)

Nc1ccc(C(O)C=CCF)cc1 + chlorine, ClCl -> Nc1ccc(C(O)C=CCl)cc1 + FCCl
Broken: C-C in Nc1ccc(C(O)C=CCF)cc1 103.3, Cl-Cl in chlorine, ClCl 57.8
Formed: C-Cl in Nc1ccc(C(O)C=CCl)cc1 95.9, C-Cl in FCCl 84.9
ΔH = 161.1 - 180.8 = -19.7 kcal/mol

Nc1ccc(C=CC(O)Oc2ccccc2)cc1 + chlorine, ClCl -> OC(C=Cc1ccc(Cl)cc1)Oc1ccccc1 + NCl
Broken: C-N in Nc1ccc(C=CC(O)Oc2ccccc2)cc1 104.8, Cl-Cl in chlorine, ClCl 57.8
Formed: C-Cl in OC(C=Cc1ccc(Cl)cc1)Oc1ccccc1 97.1, N-Cl in NCl 61.3
ΔH = 162.6 - 158.4 = 4.2 kcal/mol